## Tautomeric equilibria, calculated (isolated molecules, 298.15 K, from a machine-learned potential, ±0.4 kcal/mol)

tautomer A: tautomer B | ΔH (A to B) (kcal/mol) | ΔG (A to B) (kcal/mol) | B at equilibrium (%)
C#CCC(CCC#N)OC(=C)O: C#CCC(CCC#N)OC(C)=O | -26.6 | -27.0 | >99
CC#CC=CC=CO: CC#CC=CCC=O | -2.8 | -3.4 | >99
NCC1=CC=CC(=S)C1: NCc1cccc(S)c1 | -23.2 | -23.4 | >99